Computed reaction energies (isolated molecules, 298.15 K, machine-learned potential, ±0.6 kcal/mol)

reaction                                        type                                ΔH (kcal/mol)
CC(C)CC(N)CCN + ClCl -> CC(C)CC(N)C(Cl)CN + Cl  chlorination of a saturated carbon  -32.3
CC(C)CC(N)CCN + C -> CC(C)CCN + CCCN            exchange of groups with methane     5.9
CC(C)CC(N)CF + ClCl -> CC(C)(Cl)CC(N)CF + Cl    chlorination of a saturated carbon  -32.4
CC(C)CC(N)CF + C -> CC(C)CC(C)N + CF            exchange of groups with methane     6.5
CCC(N)CBr -> C=C(N)CC + Br                      loss of hydrogen bromide            11.7
CCC(N)CBr + C -> CCBr + CCCN                    exchange of groups with methane     6.6